Conformers, calculated (gas phase, atoms numbered as in the SMILES, hydrogens last, from a machine-learned potential, ±0.1 kcal/mol):

**C[C@H]1CC[C@H](CCO)[C@H](N)[C@@H]1NO**

| conformer | shape | relative energy (kcal/mol) |
| --- | --- | --- |
| 1 | C4-C5-C6-C7 -172°; C5-C6-C7-O8 83°; C6-C7-O8-H27 -26°; C5-C9-N10-H29 -48°; C9-C11-N12-O13 74°; C1 on C2 equatorial; C6 on C5 equatorial; N10 on C9 axial; N12 on C11 equatorial; hydrogen bond O8-H···N10 1.92 Å | 0.00 |
| 2 | C4-C5-C6-C7 -173°; C5-C6-C7-O8 82°; C6-C7-O8-H27 -22°; C5-C9-N10-H29 -51°; C9-C11-N12-O13 -66°; C1 on C2 equatorial; C6 on C5 equatorial; N10 on C9 axial; N12 on C11 equatorial; hydrogen bond O8-H···N10 1.92 Å; hydrogen bond N10-H···O13 2.12 Å | 1.83 |
| 3 | C4-C5-C6-C7 -180°; C5-C6-C7-O8 80°; C6-C7-O8-H27 179°; C5-C9-N10-H29 72°; C9-C11-N12-O13 -70°; C1 on C2 equatorial; C6 on C5 equatorial; N10 on C9 axial; N12 on C11 equatorial; hydrogen bond N10-H···O8 2.22 Å; hydrogen bond O13-H···N10 1.91 Å | 2.22 |
| 4 | C4-C5-C6-C7 180°; C5-C6-C7-O8 -60°; C6-C7-O8-H27 67°; C5-C9-N10-H29 -166°; C9-C11-N12-O13 73°; C1 on C2 equatorial; C6 on C5 equatorial; N10 on C9 axial; N12 on C11 equatorial | 2.68 |
| 5 | C4-C5-C6-C7 176°; C5-C6-C7-O8 -178°; C6-C7-O8-H27 57°; C5-C9-N10-H29 -166°; C9-C11-N12-O13 73°; C1 on C2 equatorial; C6 on C5 equatorial; N10 on C9 axial; N12 on C11 equatorial | 2.98 |

**C[C@H]1CC[C@H](CCO)[C@@H](N)[C@H]1NO**

| conformer | shape | relative energy (kcal/mol) |
| --- | --- | --- |
| 1 | C4-C5-C6-C7 163°; C5-C6-C7-O8 85°; C6-C7-O8-H27 -56°; C5-C9-N10-H29 -169°; C9-C11-N12-O13 -152°; C1 on C2 equatorial; C6 on C5 equatorial; N10 on C9 equatorial; N12 on C11 axial; hydrogen bond O8-H···N10 1.83 Å | 0.00 |
| 2 | C4-C5-C6-C7 -67°; C5-C6-C7-O8 -178°; C6-C7-O8-H27 -177°; C5-C9-N10-H29 -59°; C9-C11-N12-O13 -81°; C1 on C2 equatorial; C6 on C5 equatorial; N10 on C9 equatorial; N12 on C11 axial; hydrogen bond O13-H···N10 2.07 Å | 2.84 |
| 3 | C4-C5-C6-C7 -69°; C5-C6-C7-O8 175°; C6-C7-O8-H27 54°; C5-C9-N10-H29 -178°; C9-C11-N12-O13 -81°; C1 on C2 equatorial; C6 on C5 equatorial; N10 on C9 equatorial; N12 on C11 axial; hydrogen bond O13-H···N10 2.10 Å | 3.09 |
| 4 | C4-C5-C6-C7 132°; C5-C6-C7-O8 68°; C6-C7-O8-H27 -60°; C5-C9-N10-H29 -55°; C9-C11-N12-O13 67°; C1 on C2 equatorial; C6 on C5 equatorial; N10 on C9 equatorial; N12 on C11 axial; hydrogen bond N10-H···O8 2.30 Å | 3.60 |
| 5 | C4-C5-C6-C7 -67°; C5-C6-C7-O8 179°; C6-C7-O8-H27 60°; C5-C9-N10-H29 74°; C9-C11-N12-O13 -152°; C1 on C2 equatorial; C6 on C5 equatorial; N10 on C9 equatorial; N12 on C11 axial | 3.85 |